Tautomeric equilibria (computed, gas phase, 298.15 K, ±0.02 eV)

tautomer A: tautomer B, ΔH (A to B) (eV), ΔG (A to B) (eV), B at equilibrium (%)
SC1=CC=CC(=Cc2ccccc2)C1: Sc1cccc(Cc2ccccc2)c1, -1.129, -1.138, >99
SC1=CC(=Cc2ccccc2)CC=C1: Sc1cccc(Cc2ccccc2)c1, -1.215, -1.189, >99
S=C1C=CCC(Cc2ccccc2)=C1: Sc1cccc(Cc2ccccc2)c1, -0.845, -0.862, >99
SC1=CC(=Cc2ccccc2)C=CC1: Sc1cccc(Cc2ccccc2)c1, -1.036, -1.027, >99
C#Cc1ccc(C(=N)O)cc1: C#Cc1ccc(C(N)=O)cc1, -0.491, -0.505, >99
C#Cc1ccc(N=C(C)O)cc1: C#Cc1ccc(NC(C)=O)cc1, -0.425, -0.442, >99
C#Cc1ccc(NC(=C)O)cc1: C#Cc1ccc(NC(C)=O)cc1, -1.040, -1.069, >99
C=C(C)c1ccc(C(=N)O)cc1: C=C(C)c1ccc(C(N)=O)cc1, -0.488, -0.498, >99
CC(C)=C1C=CC(=S)C=C1: C=C(C)c1ccc(S)cc1, -0.520, -0.526, >99
C=C(C)C1=CCC(=S)C=C1: C=C(C)c1ccc(S)cc1, -1.100, -1.100, >99
C=Cc1ccc(C(=C)O)cc1: C=Cc1ccc(C(C)=O)cc1, -0.535, -0.552, >99
C=Cc1ccc(N=C(C)O)cc1: C=Cc1ccc(NC(C)=O)cc1, -0.429, -0.450, >99
C=C(O)N=C1C=CC(=CC)C=C1: C=Cc1ccc(NC(C)=O)cc1, -1.610, -1.644, >99
C=Cc1ccc(NC(=C)O)cc1: C=Cc1ccc(NC(C)=O)cc1, -1.044, -1.071, >99
CC=C1C=CC(=NC(C)=O)C=C1: C=Cc1ccc(NC(C)=O)cc1, -0.909, -0.902, >99
CC(O)=Cc1ccc(Br)cc1: CC(=O)Cc1ccc(Br)cc1, -0.304, -0.335, >99
C=C(O)Cc1ccc(Br)cc1: CC(=O)Cc1ccc(Br)cc1, -0.478, -0.505, >99
CC(O)=Cc1ccc(C(F)(F)F)cc1: CC(=O)Cc1ccc(C(F)(F)F)cc1, -0.299, -0.329, >99
C=C(O)Cc1ccc(C(F)(F)F)cc1: CC(=O)Cc1ccc(C(F)(F)F)cc1, -0.473, -0.500, >99
C=C(O)Cc1ccc(CC#N)cc1: CC(=O)Cc1ccc(CC#N)cc1, -0.512, -0.537, >99
CC(O)=Cc1ccc(CC#N)cc1: CC(=O)Cc1ccc(CC#N)cc1, -0.334, -0.364, >99
CC(O)=Cc1ccc(F)cc1: CC(=O)Cc1ccc(F)cc1, -0.311, -0.341, >99
C=C(O)Cc1ccc(F)cc1: CC(=O)Cc1ccc(F)cc1, -0.480, -0.507, >99
CC(=O)N=C1C=CC(C(=O)OO)C=C1: CC(=O)Nc1ccc(C(=O)OO)cc1, -1.577, -1.570, >99
C=C(O)Nc1ccc(C(=O)OO)cc1: CC(=O)Nc1ccc(C(=O)OO)cc1, -1.021, -1.051, >99
C=C(O)N=C1C=CC(=C(O)OO)C=C1: CC(=O)Nc1ccc(C(=O)OO)cc1, -2.744, -2.753, >99
C=C(O)N=C1C=CC(C(=O)OO)C=C1: CC(=O)Nc1ccc(C(=O)OO)cc1, -2.284, -2.315, >99